Calculated geometry and vibrations (isolated molecules, Å, at the energy minimum):

CN[C@@H]1[C@H]([C@@H](C(=O)C2CC2)C(C)(C)C)CC[C@@H]1OC, C16H29NO2:

48
CN[C@@H]1[C@H]([C@@H](C(=O)C2CC2)C(C)(C)C)CC[C@@H]1OC C16H29NO2
C 0.017 -1.938 2.849
N -0.159 -1.346 1.534
C 1.040 -0.728 1.023
C 0.793 0.221 -0.203
C -0.670 0.276 -0.672
C -1.649 0.499 0.481
O -2.734 -0.051 0.483
C -1.322 1.518 1.521
C -1.963 1.334 2.871
C -2.468 2.404 1.969
C -0.959 1.324 -1.809
C -0.261 2.662 -1.559
C -2.465 1.588 -1.924
C -0.511 0.775 -3.168
C 1.817 -0.237 -1.258
C 2.927 -0.900 -0.447
C 2.149 -1.706 0.580
O 1.503 -2.824 -0.007
C 2.378 -3.901 -0.253
H -0.918 -2.399 3.162
H 0.808 -2.697 2.895
H 0.259 -1.150 3.563
H -0.462 -2.061 0.885
H 1.452 -0.126 1.838
H 1.083 1.223 0.115
H -0.951 -0.701 -1.078
H -0.339 1.962 1.498
H -1.382 1.620 3.735
H -2.568 0.445 2.967
H -3.412 2.224 1.476
H -2.235 3.432 2.201
H -0.549 3.369 -2.339
H 0.825 2.569 -1.585
H -0.550 3.092 -0.600
H -2.856 2.115 -1.054
H -3.024 0.659 -2.024
H -2.652 2.206 -2.804
H 0.565 0.649 -3.238
H -0.983 -0.188 -3.369
H -0.814 1.467 -3.954
H 1.367 -0.978 -1.919
H 2.185 0.583 -1.871
H 3.605 -1.504 -1.049
H 3.527 -0.148 0.073
H 2.764 -2.049 1.419
H 2.891 -4.201 0.666
H 3.129 -3.656 -1.008
H 1.775 -4.729 -0.613

Harmonic vibrations (cm^-1): 20, 49, 52, 52, 62, 92, 105, 122, 139, 187, 194, 200, 217, 232, 248, 258, 265, 275, 283, 285, 298, 315, 322, 348, 355, 398, 405, 420, 437, 492, 549, 571, 641, 645, 697, 723, 766, 797, 805, 829, 840, 861, 866, 895, 904, 933, 934, 947, 950, 959, 967, 1007, 1018, 1035, 1040, 1048, 1055, 1058, 1087, 1098, 1108, 1125, 1128, 1136, 1162, 1172, 1184, 1186, 1192, 1198, 1213, 1218, 1226, 1229, 1238, 1253, 1262, 1283, 1303, 1324, 1328, 1341, 1350, 1357, 1373, 1388, 1390, 1401, 1404, 1419, 1433, 1456, 1456, 1478, 1484, 1487, 1490, 1493, 1495, 1498, 1503, 1507, 1510, 1513, 1517, 1518, 1527, 1533, 1736, 2976, 3000, 3008, 3027, 3029, 3032, 3032, 3037, 3042, 3057, 3061, 3062, 3066, 3098, 3101, 3103, 3109, 3112, 3115, 3117, 3125, 3137, 3145, 3148, 3152, 3196, 3238, 3251, 3530
Zero-point energy: 11.796 eV
Entropy at 298.15 K (vibrations below 60 cm^-1 counted as 60): 621.7 J/(mol K)
Rotational constants (GHz): 0.504, 0.314, 0.233

CN(C)c1cc2c(cc1NN)COCC2, C11H17N3O:

32
CN(C)c1cc2c(cc1NN)COCC2 C11H17N3O
C -2.900 1.227 1.081
N -1.909 0.293 1.613
C -2.547 -0.946 2.019
C -0.790 0.139 0.750
C -0.566 -0.983 -0.031
C 0.558 -1.097 -0.858
C 1.468 -0.052 -0.894
C 1.266 1.082 -0.102
C 0.159 1.188 0.728
N -0.071 2.298 1.546
N 1.028 3.091 1.943
C 2.672 -0.121 -1.799
O 2.951 -1.428 -2.252
C 1.789 -2.029 -2.797
C 0.787 -2.327 -1.698
H -3.641 1.438 1.851
H -2.416 2.158 0.795
H -3.412 0.810 0.205
H -1.801 -1.635 2.408
H -3.264 -0.723 2.808
H -3.090 -1.437 1.200
H -1.276 -1.800 -0.007
H 1.997 1.880 -0.128
H -0.630 2.041 2.347
H 1.213 3.765 1.212
H 1.859 2.514 2.043
H 2.521 0.543 -2.662
H 3.563 0.216 -1.271
H 2.117 -2.938 -3.296
H 1.345 -1.360 -3.545
H 1.172 -3.138 -1.076
H -0.153 -2.668 -2.135

Harmonic vibrations (cm^-1): 73, 76, 89, 136, 171, 180, 192, 221, 258, 289, 305, 317, 342, 348, 369, 392, 420, 441, 466, 502, 560, 564, 613, 651, 716, 727, 763, 784, 856, 866, 884, 896, 940, 967, 975, 1009, 1030, 1076, 1098, 1101, 1124, 1158, 1172, 1188, 1204, 1213, 1229, 1235, 1260, 1284, 1291, 1319, 1326, 1337, 1357, 1384, 1385, 1414, 1444, 1458, 1476, 1480, 1486, 1493, 1498, 1508, 1510, 1512, 1529, 1554, 1635, 1665, 1689, 2966, 2968, 2975, 2986, 3031, 3074, 3081, 3083, 3090, 3111, 3133, 3142, 3171, 3182, 3439, 3542, 3561
Zero-point energy: 7.564 eV
Entropy at 298.15 K (vibrations below 60 cm^-1 counted as 60): 485.5 J/(mol K)
Rotational constants (GHz): 0.973, 0.411, 0.305

Nc1ccc(C[C@@H](O)S)cc1, C8H11NOS:

22
Nc1ccc(C[C@@H](O)S)cc1 C8H11NOS
N 3.523 0.934 0.751
C 2.229 0.420 0.630
C 1.985 -0.724 -0.128
C 0.687 -1.190 -0.298
C -0.402 -0.537 0.277
C -1.802 -1.033 0.057
C -2.610 -0.214 -0.946
O -2.851 1.052 -0.371
S -1.847 -0.096 -2.589
C -0.147 0.605 1.039
C 1.145 1.079 1.214
H 3.670 1.489 1.578
H 4.250 0.247 0.643
H 2.813 -1.248 -0.589
H 0.519 -2.079 -0.893
H -1.780 -2.064 -0.293
H -2.362 -1.010 0.995
H -3.553 -0.731 -1.146
H -3.147 1.638 -1.071
H -0.664 0.360 -2.155
H -0.974 1.133 1.493
H 1.317 1.970 1.804

Harmonic vibrations (cm^-1): 43, 63, 100, 168, 250, 274, 279, 300, 336, 369, 405, 412, 422, 446, 507, 608, 637, 652, 656, 730, 784, 831, 838, 855, 892, 949, 974, 980, 984, 1036, 1075, 1102, 1144, 1201, 1217, 1233, 1244, 1305, 1334, 1351, 1358, 1373, 1396, 1472, 1478, 1560, 1632, 1657, 1675, 2688, 3022, 3047, 3105, 3167, 3171, 3184, 3201, 3566, 3667, 3830
Zero-point energy: 4.850 eV
Entropy at 298.15 K (vibrations below 60 cm^-1 counted as 60): 432.5 J/(mol K)
Rotational constants (GHz): 1.932, 0.536, 0.495

C#CCC(=O)[C@@H](C)O, C6H8O2:

16
C#CCC(=O)[C@@H](C)O C6H8O2
C -1.129 -2.463 -0.940
C -0.305 -1.938 -0.235
C 0.701 -1.298 0.605
C 1.140 0.079 0.129
O 2.285 0.441 0.275
C 0.113 1.013 -0.477
C -1.026 1.271 0.502
O 0.728 2.220 -0.843
H -1.852 -2.932 -1.559
H 0.305 -1.172 1.616
H 1.595 -1.914 0.682
H -0.288 0.519 -1.368
H -0.637 1.694 1.427
H -1.577 0.357 0.721
H -1.710 1.990 0.057
H 1.657 2.133 -0.592

Harmonic vibrations (cm^-1): 58, 80, 126, 217, 250, 309, 318, 368, 408, 442, 496, 563, 655, 663, 681, 767, 909, 934, 987, 1048, 1116, 1142, 1213, 1226, 1299, 1317, 1359, 1407, 1439, 1454, 1503, 1508, 1769, 2183, 3025, 3043, 3047, 3115, 3130, 3143, 3462, 3726
Zero-point energy: 3.466 eV
Entropy at 298.15 K (vibrations below 60 cm^-1 counted as 60): 386.6 J/(mol K)
Rotational constants (GHz): 3.063, 1.498, 1.188

NC(=O)[C@@H]1CN[C@@]2(NCN[C@H]3CCCC[C@@H]4CC[C@@H]43)NCOC[C@@H]12, C17H31N5O2:

55
NC(=O)[C@@H]1CN[C@@]2(NCN[C@H]3CCCC[C@@H]4CC[C@@H]43)NCOC[C@@H]12 C17H31N5O2
N 4.898 -3.174 3.621
C 4.505 -1.909 3.321
O 4.984 -0.932 3.868
C 3.430 -1.795 2.265
C 3.816 -0.857 1.118
N 2.544 -0.389 0.537
C 1.467 -0.661 1.509
N 0.617 0.498 1.778
C 0.154 1.210 0.600
N -0.934 0.479 -0.036
C -1.377 1.099 -1.288
C -0.469 0.680 -2.445
C -0.403 1.710 -3.570
C -1.676 1.884 -4.393
C -2.923 2.280 -3.602
C -3.538 1.123 -2.833
C -4.779 1.502 -1.987
C -3.910 1.452 -0.711
C -2.821 0.705 -1.519
N 0.686 -1.798 1.016
C -0.149 -2.388 2.045
O 0.650 -2.930 3.068
C 1.314 -1.877 3.742
C 2.193 -1.077 2.798
H 5.572 -3.303 4.353
H 4.437 -3.970 3.227
H 3.139 -2.773 1.880
H 4.430 -1.334 0.357
H 4.374 -0.017 1.531
H 2.346 -0.945 -0.284
H 1.137 1.148 2.355
H -0.161 2.209 0.926
H 0.952 1.335 -0.136
H -1.709 0.448 0.619
H -1.328 2.197 -1.198
H -0.803 -0.289 -2.828
H 0.540 0.528 -2.057
H -0.127 2.676 -3.135
H 0.409 1.438 -4.247
H -1.483 2.641 -5.156
H -1.887 0.954 -4.930
H -3.679 2.652 -4.298
H -2.694 3.111 -2.927
H -3.702 0.298 -3.529
H -5.249 2.455 -2.226
H -5.538 0.722 -1.997
H -4.332 0.947 0.156
H -3.567 2.442 -0.408
H -2.902 -0.376 -1.380
H 0.074 -1.438 0.286
H -0.711 -3.208 1.606
H -0.842 -1.657 2.490
H 0.574 -1.214 4.204
H 1.910 -2.332 4.532
H 2.539 -0.177 3.314

Harmonic vibrations (cm^-1): 12, 19, 28, 32, 56, 69, 80, 98, 117, 126, 153, 177, 191, 212, 235, 249, 260, 269, 293, 318, 323, 329, 350, 365, 397, 400, 424, 433, 470, 489, 514, 529, 549, 565, 596, 620, 643, 651, 687, 715, 754, 760, 768, 789, 807, 828, 834, 850, 859, 861, 880, 894, 897, 953, 963, 965, 976, 980, 987, 1002, 1004, 1029, 1031, 1046, 1054, 1064, 1076, 1082, 1088, 1095, 1104, 1108, 1127, 1133, 1142, 1143, 1171, 1174, 1179, 1186, 1195, 1212, 1219, 1223, 1233, 1253, 1258, 1266, 1269, 1274, 1280, 1282, 1296, 1297, 1308, 1313, 1318, 1328, 1344, 1349, 1360, 1364, 1372, 1386, 1392, 1398, 1401, 1404, 1405, 1422, 1428, 1446, 1467, 1482, 1484, 1488, 1490, 1495, 1498, 1500, 1504, 1504, 1520, 1524, 1538, 1544, 1626, 1758, 2922, 2951, 2976, 3005, 3011, 3013, 3015, 3020, 3035, 3041, 3042, 3046, 3050, 3056, 3059, 3063, 3064, 3069, 3072, 3075, 3095, 3104, 3112, 3117, 3122, 3441, 3490, 3530, 3530, 3607, 3751
Zero-point energy: 13.445 eV
Entropy at 298.15 K (vibrations below 60 cm^-1 counted as 60): 658.6 J/(mol K)
Rotational constants (GHz): 0.596, 0.100, 0.092

CN(COCc1ccnnc1)[C@@H](O)n1nnc([N+](=O)[O-])n1, C9H12N8O4:

33
CN(COCc1ccnnc1)[C@@H](O)n1nnc([N+](=O)[O-])n1 C9H12N8O4
C -2.725 -1.305 1.379
N -1.374 -1.800 1.615
C -0.633 -2.083 0.430
O -0.529 -0.916 -0.379
C 0.475 -1.036 -1.361
C 0.573 0.243 -2.135
C -0.261 1.321 -1.937
C -0.039 2.449 -2.728
N 0.907 2.534 -3.656
N 1.718 1.490 -3.850
C 1.559 0.397 -3.115
C -0.664 -1.131 2.651
O 0.388 -1.858 3.163
N -0.104 0.185 2.192
N -0.843 1.266 2.022
N -0.089 2.131 1.383
C 1.069 1.492 1.189
N 2.188 2.065 0.466
O 3.105 1.304 0.199
O 2.107 3.243 0.179
N 1.105 0.267 1.678
H -2.745 -0.305 0.942
H -3.225 -1.994 0.703
H -3.268 -1.292 2.322
H 0.364 -2.437 0.704
H -1.147 -2.868 -0.130
H 0.251 -1.866 -2.043
H 1.441 -1.246 -0.886
H -1.051 1.300 -1.202
H -0.649 3.334 -2.618
H 2.263 -0.398 -3.327
H -1.367 -0.882 3.443
H 1.200 -1.604 2.708

Harmonic vibrations (cm^-1): 21, 25, 34, 50, 52, 72, 87, 105, 138, 174, 188, 200, 212, 214, 262, 283, 298, 323, 363, 376, 377, 389, 454, 458, 507, 540, 580, 603, 633, 671, 680, 725, 760, 788, 791, 847, 848, 852, 922, 946, 996, 1001, 1032, 1043, 1048, 1064, 1069, 1079, 1087, 1112, 1134, 1151, 1166, 1181, 1209, 1233, 1245, 1258, 1274, 1285, 1310, 1317, 1343, 1363, 1371, 1384, 1405, 1420, 1437, 1442, 1448, 1476, 1484, 1496, 1509, 1513, 1525, 1529, 1601, 1620, 1639, 2980, 3015, 3025, 3033, 3072, 3109, 3127, 3138, 3169, 3196, 3222, 3769
Zero-point energy: 6.695 eV
Entropy at 298.15 K (vibrations below 60 cm^-1 counted as 60): 593.3 J/(mol K)
Rotational constants (GHz): 0.530, 0.258, 0.216